Isomers (computed, gas phase, 298.15 K)

**C12H10BrF3O (±1.1 kJ/mol)**

isomer: enthalpy above the lowest of these (kJ/mol)
C=C(CO/C=C\Br)c1ccc(C(F)(F)F)cc1: 0.0
C=C(CO/C=C/Br)c1ccc(C(F)(F)F)cc1: 3.0

**C12H11F3O2S (±1.2 kJ/mol)**

C=C(/C=C/S(C)(=O)=O)c1ccc(C(F)(F)F)cc1: 0.0
C=C(/C=C\S(C)(=O)=O)c1ccc(C(F)(F)F)cc1: 22.6

**C15H29N (±1.1 kJ/mol)**

CC(C)[C@]12CCCC[C@H]1[C@H](C(C)(C)C)CN2: 0.0
CC(C)[C@]12CCCC[C@H]1[C@@H](C(C)(C)C)CN2: 9.5
CC(C)[C@]12CCCC[C@@H]1[C@@H](C(C)(C)C)CN2: 23.1
CC(C)[C@]12CCCC[C@@H]1[C@H](C(C)(C)C)CN2: 56.6

**C9H14O2S (±2 kJ/mol)**

CCC[C@H](O)[C@H](O)c1cccs1: 0.0
CC[C@](O)(Cc1cccs1)OC: 9.2
CCC[C@](O)(OC)c1cccs1: 15.8
CCC(OC)(OC)c1cccs1: 60.0
CS[C@H](O)/C=C/C(=O)C1CCC1: 126.4
CC/C=C/C=C/C=C/S(C)(=O)=O: 136.4
C=CO[C@H](/C=C/CC(C)=O)SC: 140.7
C[S@](=O)CC(=O)/C=C/C1CCC1: 179.2
CS(=O)(=O)/C=C/C=C/C1CCC1: 179.4
C=CO[C@H](/C=C/C(=C)C)[S@@](C)=O: 238.6
CS(=O)(=O)C=C=CCC1CCC1: 245.8
C=CO[C@H](/C=C/[S@](C)=O)C(=C)C: 250.2

**C9H8ClFO (±2 kJ/mol)**

O[C@H](F)/C=C/c1ccc(Cl)cc1: 0.0
Fc1ccc([C@H]2O[C@@H]2CCl)cc1: 75.8

**C13H24N2O6 (±1.3 kJ/mol)**

CO[C@]1(O)C[C@H](CO)O[C@H]1NC(=O)[C@@H]1CCNCOCC1: 0.0
CO[C@]1(O)C[C@H](CO)O[C@H]1NC(=O)[C@H]1CCNCOCC1: 5.5
CO[C@]1(O)C[C@@H](CO)O[C@H]1NC(=O)[C@@H]1CCNCOCC1: 8.0
CO[C@]1(O)C[C@@H](CO)O[C@H]1NC(=O)[C@H]1CCNCOCC1: 16.5

**C16H30FN4OPS (±1.4 kJ/mol)**

CO[C@H]1CCC[C@H]([C@@](CCn2cnnn2)([C@@H](F)CS)P(C)C)CC1: 0.0
CO[C@H]1CCC[C@H]([C@](CCn2cnnn2)([C@H](F)CS)P(C)C)CC1: 2.8
CO[C@H]1CCC[C@@H]([C@](CCn2cnnn2)([C@H](F)CS)P(C)C)CC1: 3.9
CO[C@H]1CCC[C@H]([C@](CCn2cnnn2)([C@@H](F)CS)P(C)C)CC1: 5.6

**C6H11ClO (±0.8 kJ/mol)**

C/C(=C/CCl)CCO: 0.0
C/C(=C\CCl)CCO: 2.4